**Reaction enthalpies from bond strengths (calculated, isolated molecules, 298.15 K, bond dissociation enthalpies in kJ/mol, from a machine-learned potential, ±2 kJ/mol)**

COCC=NCF + [H][H] → F + CN=CCOC; broken F-C in COCC=NCF 437.6, H-H in [H][H] 435.4; formed F-H in F 570.3, C-H in CN=CCOC 371.8; ΔH 873.0 - 942.1 = -69.1 kJ/mol

COCC=NCO + Cl → COCC=NCCl + O; broken C-O in COCC=NCO 355.3, Cl-H in Cl 431.1; formed C-Cl in COCC=NCCl 298.7, O-H in O 496.4; ΔH 786.4 - 795.1 = -8.7 kJ/mol

COCC=NC[N+](=O)[O-] + C → CC[N+](=O)[O-] + COCC=N; broken C-N in COCC=NC[N+](=O)[O-] 307.3, C-H in C 438.0; formed C-C in CC[N+](=O)[O-] 381.0, N-H in COCC=N 379.5; ΔH 745.3 - 760.5 = -15.2 kJ/mol

COCN=CCC(C)(C)C + CCl → CCC(C)(C)C + COCN=CCl; broken C-C in COCN=CCC(C)(C)C 380.8, C-Cl in CCl 349.7; formed C-C in CCC(C)(C)C 373.2, C-Cl in COCN=CCl 365.1; ΔH 730.5 - 738.3 = -7.8 kJ/mol